Reaction thermochemistry (computed, gas phase, 298.15 K, from a machine-learned potential, ±3 kJ/mol)

reaction,reaction enthalpy (kJ/mol)
CCc1cc(C#N)ccn1 + ClCl = CC(Cl)c1cc(C#N)ccn1 + Cl,-122
CCc1cc(C(=O)OC)ccn1 + ClCl = CCc1cc(C(=O)OC)cc(Cl)n1 + Cl,-129
CCc1cc(C(C)(C)C)ccn1 + ClCl = CCc1nccc(C(C)(C)C)c1Cl + Cl,-105
CCc1cc(C(N)=O)ccn1 + C = CCc1cc(C)ccn1 + NC=O,27
CCc1cc(C)ccn1 + ClCl = CCc1nccc(C)c1Cl + Cl,-124
CCc1cc(C=O)ccn1 + O[N+](=O)[O-] = CCc1cc(C=O)cc([N+](=O)[O-])n1 + O,-118
CCc1cc(CO)ccn1 + ClCl = OCc1ccnc(CCCl)c1 + Cl,-121
CCc1cc(Cc2ccccc2)ccn1 + ClCl = CC(Cl)c1cc(Cc2ccccc2)ccn1 + Cl,-126
CCc1cc(Cl)ccn1 + ClCl = CCc1cc(Cl)cc(Cl)n1 + Cl,-127
CCc1cc(N(C)C)ccn1 + ClCl = CN(C)c1ccnc(CCCl)c1 + Cl,-124